## Computed bond lengths and angles of N#CC1CCN(F)CC1 (isolated molecules, atoms numbered as in the SMILES, hydrogens last)

bond: length (Å)
- N1#C2: 1.157
- C2-C3: 1.468
- C3-C4: 1.534
- C4-C5: 1.522
- C5-N6: 1.457
- N6-F7: 1.433
- N6-C8: 1.457
- C8-C9: 1.522
- C9-C3: 1.534
- C3-H10: 1.090
- C4-H11: 1.089
- C4-H12: 1.090
- C5-H13: 1.096
- C5-H14: 1.087
- C8-H15: 1.096
- C8-H16: 1.087
- C9-H17: 1.090
- C9-H18: 1.089

angle: value (degrees)
- N1-C2-C3: 178.5
- C2-C3-C4: 110.3
- C2-C3-C9: 110.3
- C4-C3-C9: 109.7
- C3-C4-C5: 111.0
- C4-C5-N6: 107.7
- C5-N6-F7: 104.2
- C5-N6-C8: 110.6
- F7-N6-C8: 104.2
- N6-C8-C9: 107.7
- C8-C9-C3: 110.9